**Conformers, calculated (gas phase, atoms numbered as in the SMILES, hydrogens last, ±0.4 kJ/mol)**

**C=C[C@@H](N)O/C=C/c1ccccc1**

conformer	shape	ΔE (kJ/mol)
1	C1-C2-C3-N4 -118°; C2-C3-N4-H18 179°; C2-C3-O5-C6 84°; C3-O5-C6-C7 -14°; C6-C7-C8-C9 153°	0.00
2	C1-C2-C3-N4 20°; C2-C3-N4-H18 178°; C2-C3-O5-C6 163°; C3-O5-C6-C7 -2°; C6-C7-C8-C9 25°	0.70
3	C1-C2-C3-N4 -127°; C2-C3-N4-H18 58°; C2-C3-O5-C6 167°; C3-O5-C6-C7 -5°; C6-C7-C8-C9 157°	0.89
4	C1-C2-C3-N4 18°; C2-C3-N4-H18 -177°; C2-C3-O5-C6 165°; C3-O5-C6-C7 163°; C6-C7-C8-C9 16°	3.54
5	C1-C2-C3-N4 -127°; C2-C3-N4-H18 -178°; C2-C3-O5-C6 164°; C3-O5-C6-C7 164°; C6-C7-C8-C9 18°	4.29

**C=C[C@@H](NC(C)=O)O/C=C/B(O)O**

conformer	shape	ΔE (kJ/mol)
1	C1-C2-C3-N4 112°; C2-C3-N4-C5 -121°; C3-N4-C5-C6 -177°; C2-C3-O8-C9 164°; C3-O8-C9-C10 -2°	0.00
2	C1-C2-C3-N4 20°; C2-C3-N4-C5 -140°; C3-N4-C5-C6 -173°; C2-C3-O8-C9 168°; C3-O8-C9-C10 174°	4.13
3	C1-C2-C3-N4 23°; C2-C3-N4-C5 -154°; C3-N4-C5-C6 -169°; C2-C3-O8-C9 80°; C3-O8-C9-C10 -2°	18.12
4	C1-C2-C3-N4 116°; C2-C3-N4-C5 -155°; C3-N4-C5-C6 -171°; C2-C3-O8-C9 82°; C3-O8-C9-C10 -2°	20.52
5	C1-C2-C3-N4 115°; C2-C3-N4-C5 -152°; C3-N4-C5-C6 -176°; C2-C3-O8-C9 82°; C3-O8-C9-C10 -2°	20.94

**C=C[C@@H](NC(C)=O)O/C=C/[C@@H]1CO1**

conformer	shape	ΔE (kJ/mol)
1	C1-C2-C3-N4 21°; C2-C3-N4-C5 -144°; C3-N4-C5-C6 -172°; C2-C3-O8-C9 171°; C3-O8-C9-C10 161°	0.00
2	C1-C2-C3-N4 113°; C2-C3-N4-C5 -119°; C3-N4-C5-C6 178°; C2-C3-O8-C9 163°; C3-O8-C9-C10 0°	3.89
3	C1-C2-C3-N4 -123°; C2-C3-N4-C5 -142°; C3-N4-C5-C6 -176°; C2-C3-O8-C9 167°; C3-O8-C9-C10 171°	6.79
4	C1-C2-C3-N4 114°; C2-C3-N4-C5 -137°; C3-N4-C5-C6 -179°; C2-C3-O8-C9 172°; C3-O8-C9-C10 173°	10.68
5	C1-C2-C3-N4 124°; C2-C3-N4-C5 -152°; C3-N4-C5-C6 -173°; C2-C3-O8-C9 77°; C3-O8-C9-C10 -164°	13.46

**C=C[C@@H](NC(C)=O)O/C=C\[C@@H]1CO1**

conformer	shape	ΔE (kJ/mol)
1	C1-C2-C3-N4 -123°; C2-C3-N4-C5 -140°; C3-N4-C5-C6 -179°; C2-C3-O8-C9 166°; C3-O8-C9-C10 173°	0.00
2	C1-C2-C3-N4 -124°; C2-C3-N4-C5 -141°; C3-N4-C5-C6 -179°; C2-C3-O8-C9 167°; C3-O8-C9-C10 169°	0.01
3	C1-C2-C3-N4 21°; C2-C3-N4-C5 -141°; C3-N4-C5-C6 -178°; C2-C3-O8-C9 167°; C3-O8-C9-C10 172°	0.68
4	C1-C2-C3-N4 -125°; C2-C3-N4-C5 -143°; C3-N4-C5-C6 -164°; C2-C3-O8-C9 176°; C3-O8-C9-C10 119°; hydrogen bond N4-H···O13 2.22 Å	2.15
5	C1-C2-C3-N4 120°; C2-C3-N4-C5 -138°; C3-N4-C5-C6 -165°; C2-C3-O8-C9 177°; C3-O8-C9-C10 120°; hydrogen bond N4-H···O13 2.19 Å	4.81

**C=C[C@@H](NC(C)=O)O/C=C\[C@H]1CO1**

conformer	shape	ΔE (kJ/mol)
1	C1-C2-C3-N4 -123°; C2-C3-N4-C5 -141°; C3-N4-C5-C6 -178°; C2-C3-O8-C9 171°; C3-O8-C9-C10 165°	0.00
2	C1-C2-C3-N4 21°; C2-C3-N4-C5 -143°; C3-N4-C5-C6 -171°; C2-C3-O8-C9 171°; C3-O8-C9-C10 159°	0.17
3	C1-C2-C3-N4 -122°; C2-C3-N4-C5 -150°; C3-N4-C5-C6 -163°; C2-C3-O8-C9 173°; C3-O8-C9-C10 118°	1.26
4	C1-C2-C3-N4 20°; C2-C3-N4-C5 -151°; C3-N4-C5-C6 -162°; C2-C3-O8-C9 172°; C3-O8-C9-C10 118°	1.58
5	C1-C2-C3-N4 115°; C2-C3-N4-C5 -151°; C3-N4-C5-C6 -164°; C2-C3-O8-C9 174°; C3-O8-C9-C10 117°	5.90

**C=C[C@@H](NC(C)=O)O/C=C/CO**

conformer	shape	ΔE (kJ/mol)
1	C1-C2-C3-N4 17°; C2-C3-N4-C5 -120°; C3-N4-C5-C6 180°; C2-C3-O8-C9 163°; C3-O8-C9-C10 -2°	0.00
2	C1-C2-C3-N4 -114°; C2-C3-N4-C5 -152°; C3-N4-C5-C6 -173°; C2-C3-O8-C9 85°; C3-O8-C9-C10 -9°	3.75
3	C1-C2-C3-N4 20°; C2-C3-N4-C5 -143°; C3-N4-C5-C6 -173°; C2-C3-O8-C9 171°; C3-O8-C9-C10 164°	5.60
4	C1-C2-C3-N4 110°; C2-C3-N4-C5 -119°; C3-N4-C5-C6 178°; C2-C3-O8-C9 164°; C3-O8-C9-C10 -1°	7.02
5	C1-C2-C3-N4 -114°; C2-C3-N4-C5 -165°; C3-N4-C5-C6 16°; C2-C3-O8-C9 83°; C3-O8-C9-C10 -9°	9.01